Dissociation curves (computed, isolated molecules, molecules kept rigid in the shapes that they have in contact, zero with the same shapes far apart, ±0.1 kcal/mol):

chloroform (ClC(Cl)Cl) and naphthalene (c1ccc2ccccc2c1), Cl···C:

distance (Å)  energy (kcal/mol)
3.25          -3.1
3.45          -5.6
3.65          -6.2
3.85          -5.9
4.05          -5.2
4.35          -4.1
4.65          -3.1
5.15          -1.9
5.65          -1.2
6.65          -0.6
7.65          -0.3
9.65          -0.1

N#CCN and dimethyl ether (COC), N···O:

distance (Å)  energy (kcal/mol)
2.59          -2.6
2.79          -5.9
2.99          -6.6
3.19          -6.2
3.39          -5.4
3.69          -4.1
3.99          -3.0
4.49          -1.8
4.99          -1.1
5.99          -0.4
6.99          -0.2
8.99          0.0

NCCCCCl and ethylene (C=C), C···C:

distance (Å)  energy (kcal/mol)
3.11          -1.5
3.31          -2.7
3.51          -3.0
3.71          -2.9
3.91          -2.5
4.21          -1.9
4.51          -1.4
5.01          -0.8
5.51          -0.5
6.51          -0.2
7.51          -0.1
9.51          0.0

benzene (c1ccccc1) and acetic acid (CC(=O)O), C···H:

distance (Å)  energy (kcal/mol)
2.01          -2.6
2.21          -4.3
2.41          -4.7
2.61          -4.5
2.81          -4.0
3.11          -3.2
3.41          -2.4
3.91          -1.5
4.41          -1.0
5.41          -0.4
6.41          -0.2
8.41          0.0

thiophene (c1ccsc1) and nitromethane (C[N+](=O)[O-]), S···C:

distance (Å)  energy (kcal/mol)
3.47          -2.5
3.67          -4.6
3.87          -5.1
4.07          -4.8
4.27          -4.2
4.57          -3.3
4.87          -2.5
5.37          -1.6
5.87          -1.0
6.87          -0.4
7.87          -0.2
9.87          -0.1

Br[C@@H]1CCCO1 and hydrogen bromide (Br), O···Br:

distance (Å)  energy (kcal/mol)
2.88          -2.0
3.08          -4.9
3.28          -5.5
3.48          -5.1
3.68          -4.4
3.98          -3.2
4.28          -2.2
4.78          -1.2
5.28          -0.7
6.28          -0.2
7.28          -0.1
9.28          0.0